# Computed heats of reaction (gas phase, 298.15 K, from a machine-learned potential, ±0.03 eV)

reaction: type, reaction enthalpy (eV), ΔG (eV)
COC(=N)Cc1ccc([N+](=O)[O-])cc1 + chlorine (ClCl) → N=C(Cc1ccc([N+](=O)[O-])cc1)OCCl + hydrogen chloride (Cl): chlorination of a saturated carbon, -1.197, -1.154
COC(=N)Cc1ccc([N+](=O)[O-])cc1 + hydrogen ([H][H]) → COC(N)Cc1ccc([N+](=O)[O-])cc1: hydrogenation of the C=N bond, -0.608, -0.230
COC(=O)CC(=N)OCC1CCC1 + methane (C) → methylcyclobutane (CC1CCC1) + COC(=N)CC(=O)OC: exchange of groups with methane, 0.229, 0.129
COC(=O)CC(=N)OCC1CCC1 + water (O) → methanol (CO) + N=C(CC(=O)O)OCC1CCC1: hydrolysis of the C(=O)-O bond, 0.219, 0.160
COC(=O)CC(=N)OCCCl + methane (C) → CC(=N)OCCCl + methyl acetate (COC(C)=O): exchange of groups with methane, 0.022, -0.110
COC(=O)CC(=N)OCCCl + water (O) → COC(=O)CC(=N)OCCO + hydrogen chloride (Cl): exchange of chlorine for hydroxyl, 0.144, 0.193
COC(=O)CC(=N)OCCl + hydrogen ([H][H]) → COC(=O)CC(N)OCCl: hydrogenation of the C=N bond, -0.814, -0.417
COC(=O)CC(=N)OCCl + chlorine (ClCl) → COC(=O)CC(=N)OC(Cl)Cl + hydrogen chloride (Cl): chlorination of a saturated carbon, -1.179, -1.147